## Calculated electron affinities of radicals (isolated molecules, 298.15 K, ±0.5 kcal/mol)

radical,anion,electron affinity (kcal/mol)
N#C[CH]NC(=O)C(N)c1ccccc1,N#C[CH-]NC(=O)C(N)c1ccccc1,35.1
N#CC[N]C(=O)C(N)c1ccccc1,N#CC[N-]C(=O)C(N)c1ccccc1,84.5
N#CCNC(=O)[C](N)c1ccccc1,N#CCNC(=O)[C-](N)c1ccccc1,41.9
[NH]C(=O)C(N)C(=O)NCC(=O)O,[NH-]C(=O)C(N)C(=O)NCC(=O)O,88.6
N[C](C(N)=O)C(=O)NCC(=O)O,NC(=O)[C-](N)C(=O)NCC(=O)O,59.7
NC(=O)C(N)C(=O)[N]CC(=O)O,NC(=O)C(N)C(=O)[N-]CC(=O)O,93.4
NC(=O)C(N)C(=O)N[CH]C(=O)O,NC(=O)C(N)C(=O)N[CH-]C(=O)O,45.1
NC(=O)C(N)C(=O)NCC([O])=O,NC(=O)C(N)C(=O)NCC(=O)[O-],93.5
[NH]C(=O)C(N)C(=O)NCC(F)(F)F,[NH-]C(=O)C(N)C(=O)NCC(F)(F)F,84.9
N[C](C(N)=O)C(=O)NCC(F)(F)F,NC(=O)[C-](N)C(=O)NCC(F)(F)F,49.5
NC(=O)C(N)C(=O)[N]CC(F)(F)F,NC(=O)C(N)C(=O)[N-]CC(F)(F)F,87.7
[NH]C(=O)C(N)C(=O)NCF,[NH-]C(=O)C(N)C(=O)NCF,83.3
N[C](C(N)=O)C(=O)NCF,NC(=O)[C-](N)C(=O)NCF,49.3
[NH]C(C(N)=O)C(=O)NCF,[NH-]C(C(N)=O)C(=O)NCF,47.8
NC(=O)C(N)C(=O)[N]CF,NC(=O)C(N)C(=O)[N-]CF,84.3